**Reaction energies (calculated, gas phase, 298.15 K, machine-learned potential, ±3 kJ/mol)**

reaction: heat of reaction (kJ/mol), Gibbs energy of reaction (kJ/mol)
CN(CO)C(=O)CC#N + methane (C) → acetonitrile (CC#N) + CC(=O)N(C)CO: -4.6, -11.4
CN(CO)C(=O)CC#N + methane (C) → CCC#N + CN(C=O)CO: 18.1, 8.1
CN(CO)C(=O)CC#N → CN(C=O)C(=O)CC#N + hydrogen ([H][H]): 46.9, 10.6
CN(CO)C(=O)CC#N + chlorine (ClCl) → N#CCC(=O)N(CO)CCl + hydrogen chloride (Cl): -121.2, -117.9
CN(CO)C(=O)CC#N + water (O) → CNCO + N#CCC(=O)O: 36.6, 28.2
CN(CO)C(=O)CC#N + chlorine (ClCl) → CN(C(=O)CC#N)C(O)Cl + hydrogen chloride (Cl): -127.4, -124.5
CN(CO)C(=O)CC#N + water (O) → CN(CO)C(=O)CC(N)=O: -93.5, -45.9